Calculated bond strengths (isolated molecules, 298.15 K, from a machine-learned potential, ±0.02 eV)

**O=C(CC1CCC1)c1ccc(Cl)cc1**

bond	radicals formed	bond dissociation enthalpy (eV)
C-H	O=C(CC1CCC1)c1c[c]c(Cl)cc1 + [H] (hydrogen atom)	4.960
C-H	O=C(CC1CCC1)c1[c]cc(Cl)cc1 + [H] (hydrogen atom)	4.853
C-H	O=C(CC1[CH]CC1)c1ccc(Cl)cc1 + [H] (hydrogen atom)	4.349
C-H	O=C(CC1C[CH]C1)c1ccc(Cl)cc1 + [H] (hydrogen atom)	4.338
C-C	O=[C]CC1CCC1 + Clc1cc[c]cc1	4.271
C-H	O=C(C[C]1CCC1)c1ccc(Cl)cc1 + [H] (hydrogen atom)	4.255
C-Cl	O=C(CC1CCC1)c1cc[c]cc1 + [Cl] (chlorine atom)	4.204
C-H	O=C([CH]C1CCC1)c1ccc(Cl)cc1 + [H] (hydrogen atom)	3.956
C-C	[CH2]C(=O)c1ccc(Cl)cc1 + [CH]1CCC1	3.704
C-C	O=[C]c1ccc(Cl)cc1 + [CH2]C1CCC1	3.640

**CC(=O)c1cccc(NCc2ccccc2)c1**

bond	radicals formed	bond dissociation enthalpy (eV)
C-H	CC(=O)c1cc[c]c(NCc2ccccc2)c1 + [H] (hydrogen atom)	4.905
C-H	CC(=O)c1[c]ccc(NCc2ccccc2)c1 + [H] (hydrogen atom)	4.900
C-H	CC(=O)c1cccc(NCc2cc[c]cc2)c1 + [H] (hydrogen atom)	4.899
C-H	CC(=O)c1cccc(NCc2c[c]ccc2)c1 + [H] (hydrogen atom)	4.878
C-H	CC(=O)c1cccc(NCc2[c]cccc2)c1 + [H] (hydrogen atom)	4.877
C-H	CC(=O)c1c[c]cc(NCc2ccccc2)c1 + [H] (hydrogen atom)	4.874
C-H	CC(=O)c1[c]c(NCc2ccccc2)ccc1 + [H] (hydrogen atom)	4.820
C-N	CC(=O)c1c[c]ccc1 + [NH]Cc1ccccc1	4.423
C-C	C[C]=O (acetyl radical) + [c]1cccc(NCc2ccccc2)c1	4.264
C-H	[CH2]C(=O)c1cccc(NCc2ccccc2)c1 + [H] (hydrogen atom)	4.210
C-C	[CH2]Nc1cccc(C(C)=O)c1 + [c]1ccccc1 (phenyl radical)	4.081
N-H	CC(=O)c1cccc([N]Cc2ccccc2)c1 + [H] (hydrogen atom)	3.904
C-C	[CH3] (methyl radical) + O=[C]c1cccc(NCc2ccccc2)c1	3.688
C-H	CC(=O)c1cccc(N[CH]c2ccccc2)c1 + [H] (hydrogen atom)	3.618
C-N	CC(=O)c1cccc([NH])c1 + [CH2]c1ccccc1 (benzyl radical)	2.690

**COc1cccc(NCBr)c1**

bond	radicals formed	bond dissociation enthalpy (eV)
C-H	COc1cc[c]c(NCBr)c1 + [H] (hydrogen atom)	4.963
C-H	COc1[c]ccc(NCBr)c1 + [H] (hydrogen atom)	4.931
C-H	COc1[c]c(NCBr)ccc1 + [H] (hydrogen atom)	4.890
C-H	COc1c[c]cc(NCBr)c1 + [H] (hydrogen atom)	4.887
C-N	COc1c[c]ccc1 + [NH]CBr	4.500
C-O	C[O] (methoxy radical) + BrCNc1c[c]ccc1	4.432
C-H	[CH2]Oc1cccc(NCBr)c1 + [H] (hydrogen atom)	4.243
C-H	COc1cccc(N[CH]Br)c1 + [H] (hydrogen atom)	4.167
N-H	COc1cccc([N]CBr)c1 + [H] (hydrogen atom)	3.941
C-N	COc1cccc([NH])c1 + [CH2]Br	3.297
C-Br	[CH2]Nc1cccc(OC)c1 + [Br] (bromine atom)	2.836
C-O	[CH3] (methyl radical) + [O]c1cccc(NCBr)c1	2.828

**Fc1cc([SiH3])on1**

bond	radicals formed	bond dissociation enthalpy (eV)
C-F	[F] (fluorine atom) + [SiH3]c1c[c]no1	5.508
C-H	Fc1[c]c([SiH3])on1 + [H] (hydrogen atom)	5.307
C-Si	Fc1c[c]on1 + [SiH3]	4.577
Si-H	Fc1cc([SiH2])on1 + [H] (hydrogen atom)	3.944

**CC(C)c1ccc2ccc(C3CC3)nc2c1**

bond	radicals formed	bond dissociation enthalpy (eV)
C-H	CC(C)c1[c]c2nc(C3CC3)ccc2cc1 + [H] (hydrogen atom)	4.969
C-H	CC(C)c1ccc2c[c]c(C3CC3)nc2c1 + [H] (hydrogen atom)	4.898
C-H	CC(C)c1c[c]c2ccc(C3CC3)nc2c1 + [H] (hydrogen atom)	4.877
C-H	CC(C)c1[c]cc2ccc(C3CC3)nc2c1 + [H] (hydrogen atom)	4.868
C-H	CC(C)c1ccc2[c]cc(C3CC3)nc2c1 + [H] (hydrogen atom)	4.864
C-C	CC(C)c1ccc2cc[c]nc2c1 + [CH]1CC1	4.766
C-H	CC(C)c1ccc2ccc(C3[CH]C3)nc2c1 + [H] (hydrogen atom)	4.739
C-H	[CH2]C(C)c1ccc2ccc(C3CC3)nc2c1 + [H] (hydrogen atom)	4.404
C-C	C[CH]C (isopropyl radical) + [c]1ccc2ccc(C3CC3)nc2c1	4.385
C-H	CC(C)c1ccc2ccc([C]3CC3)nc2c1 + [H] (hydrogen atom)	4.371
C-H	C[C](C)c1ccc2ccc(C3CC3)nc2c1 + [H] (hydrogen atom)	3.736
C-C	[CH3] (methyl radical) + C[CH]c1ccc2ccc(C3CC3)nc2c1	3.282

**FC(F)(F)N1CCC(C2CC2)C1**

bond	radicals formed	bond dissociation enthalpy (eV)
C-F	[F] (fluorine atom) + F[C](F)N1CCC(C2CC2)C1	5.425
C-H	FC(F)(F)N1CCC(C2[CH]C2)C1 + [H] (hydrogen atom)	4.722
C-H	FC(F)(F)N1CCC([C]2CC2)C1 + [H] (hydrogen atom)	4.604
C-H	FC(F)(F)N1C[CH]C(C2CC2)C1 + [H] (hydrogen atom)	4.224
C-C	FC(F)(F)N1C[CH]CC1 + [CH]1CC1	4.169
C-N	F[C](F)F + C1CC(C2CC2)C[N]1	4.092
C-H	FC(F)(F)N1CC[C](C2CC2)C1 + [H] (hydrogen atom)	4.077
C-H	FC(F)(F)N1[CH]C(C2CC2)CC1 + [H] (hydrogen atom)	4.049
C-H	FC(F)(F)N1[CH]CC(C2CC2)C1 + [H] (hydrogen atom)	4.025

**N#Cc1ccc(N)o1**

bond	radicals formed	bond dissociation enthalpy (eV)
C-C	[C]#N + Nc1cc[c]o1	6.125
C-H	N#Cc1c[c]c(N)o1 + [H] (hydrogen atom)	5.263
C-H	N#Cc1[c]cc(N)o1 + [H] (hydrogen atom)	5.226
C-N	N#Cc1cc[c]o1 + [NH2] (amino radical)	4.924
N-H	N#Cc1ccc([NH])o1 + [H] (hydrogen atom)	3.511

**C=CC=C(C)C(=O)SC**

bond	radicals formed	bond dissociation enthalpy (eV)
C-C	[CH]=C (vinyl radical) + [CH]=C(C)C(=O)SC	5.032
C-H	[CH]=CC=C(C)C(=O)SC + [H] (hydrogen atom)	4.860
C-C	C=CC=[C]C(=O)SC + [CH3] (methyl radical)	4.444
C-H	C=C[C]=C(C)C(=O)SC + [H] (hydrogen atom)	4.376
C-H	C=[C]C=C(C)C(=O)SC + [H] (hydrogen atom)	4.161
C-H	[CH2]SC(=O)C(C)=CC=C + [H] (hydrogen atom)	4.130
C-C	C=CC=[C]C + CS[C]=O	4.030
C-H	[CH2]C(=CC=C)C(=O)SC + [H] (hydrogen atom)	3.691
C-S	C=CC=C(C)C(=O)[S] + [CH3] (methyl radical)	3.310
C-S	C=CC=C(C)[C]=O + C[S]	3.198